## Calculated geometry (isolated molecules, Å, at the energy minimum)

41
C14H21Br2FO3
C -0.0215 2.7182 -3.6023
H 2.2957 3.0881 -0.1550
H 0.4883 0.6591 -3.1815
C -2.6980 -2.2050 0.0441
F -2.1220 -0.0320 1.8089
O 0.8029 -1.6870 0.5634
H 2.6042 1.9538 2.6798
C -0.9263 -2.7374 1.7526
H -1.0024 -3.4977 -0.2170
H 0.6238 -0.1180 -1.0392
C 2.5739 2.6884 1.8893
H -0.0262 1.3207 1.4495
C 2.3298 2.3430 0.6272
C -1.7244 -3.2507 0.5671
H 2.7641 -1.5520 0.2286
C -1.9538 -0.9355 -0.3568
H 2.8245 0.6413 -0.5561
H -0.1344 -3.4331 2.0158
H 0.1341 -0.9625 2.3945
H -2.6421 -0.1780 -0.7296
C -0.0060 1.5108 -2.7002
H -3.2355 -2.5994 -0.8178
H 2.7526 3.7217 2.1480
O 2.1237 0.0865 1.3025
C 0.6950 0.8500 -0.5450
Br -2.0280 -2.6824 3.3668
C 2.0671 -1.2734 1.0217
H -1.0254 1.2127 -2.4424
H -1.2422 -1.1661 -1.1531
C -0.2590 -1.3897 1.4704
H -3.4383 -1.9701 0.8095
C -0.4424 0.9586 0.5115
Br -1.7317 2.3489 0.0552
H 0.9934 3.0277 -3.8444
H 2.3204 -1.7744 1.9574
H -0.5289 3.5441 -3.1080
H -0.5464 2.4883 -4.5283
C 2.0603 0.9420 0.1714
O 0.7107 1.8581 -1.5220
H -2.2368 -4.1703 0.8446
C -1.1927 -0.3476 0.8187

Structure: C=C[C@H]1OCO[C@@H]2[C@@H](Br)CCC[C@]2(F)[C@H](Br)[C@H]1OCC

16
C6H7NO2
H 0.8085 -1.9866 -0.8974
H 0.6871 0.0479 2.3823
O 0.8322 -2.8871 1.4628
N -0.2114 1.4814 -2.4432
H -0.9813 -0.4540 2.1434
C 0.0923 -0.0316 -0.5443
C 0.4728 -1.7487 1.2361
C 0.4745 -1.2602 -0.1655
H 0.4501 -0.4148 -2.6527
O -1.7542 2.4578 -1.0299
C 0.1135 0.3478 -1.9544
C -0.7136 2.5070 -1.6379
C 0.0278 -0.8188 2.3328
H -0.2572 0.6966 0.1747
H 0.0557 -1.3513 3.2774
H -0.0968 3.4148 -1.6842

Structure: CC(=O)/C=C/C=N\C=O

16
C6H7NO2
H -0.4248 -0.0172 3.3531
N -0.5207 -0.5012 -2.6290
H 0.4662 -1.7791 1.5092
H -0.2691 0.9194 -1.1371
C 0.3437 -0.9238 0.8560
H 1.3205 -0.1982 3.3836
O 0.7261 1.4226 0.8467
H 0.6117 1.4347 3.3611
C 0.5086 0.4185 2.9960
C -0.8712 0.5039 -3.5474
C -0.2756 -0.1266 -1.4294
C 0.0037 -1.1468 -0.4250
H -0.2769 0.4630 -4.4690
H -0.1107 -2.1655 -0.7735
O -1.7728 1.2859 -3.3867
C 0.5412 0.4105 1.4914

Structure: CC(=O)/C=C\C=N\C=O

14
C3H8ClNSi
H 0.0414 1.8097 -0.5284
H 1.7568 1.3753 -0.6117
C -0.6206 -0.9541 2.2404
C -0.4088 0.0549 1.1637
H 0.6187 1.1406 -3.3744
H -0.8604 -0.4608 -2.3466
H -0.6677 -0.4904 3.2223
H -1.1688 0.8362 1.0581
Cl -2.1951 -1.7683 1.9938
N 0.6115 -0.0162 0.4147
Si 0.4902 0.1303 -2.3050
H 0.1593 -1.7062 2.2095
H 1.5004 -0.9239 -2.4988
C 0.7430 0.9728 -0.6376

Structure: [SiH3]C/N=C/CCl

14
C3H8ClNSi
H -1.7176 -1.0884 1.0053
N -1.1070 0.7146 0.2072
C 1.3053 1.2695 0.4444
C -0.1486 1.5509 0.1932
H 0.0190 -0.8496 1.1505
H 1.9315 1.9684 -0.1007
H 1.5873 0.2549 0.1863
H -1.8095 -1.4377 -1.9785
Cl 1.6792 1.4949 2.1830
H 0.5662 -1.0975 -1.8164
H -0.4318 -3.0594 -0.8383
C -0.8426 -0.6834 0.4965
H -0.4045 2.5868 -0.0112
Si -0.6270 -1.6241 -1.1212

Structure: [SiH3]C/N=C\CCl

18
C6H9O2P
C 0.7208 0.6987 -1.9425
C -0.3312 -0.0051 1.2722
O -0.2327 1.1898 1.1381
H -0.4412 0.9299 3.7272
H 0.0622 1.3905 -1.4175
O -0.8361 -0.5927 2.3676
H 0.9481 -1.9946 0.8021
H -1.1585 -1.0958 -4.6153
H 1.9649 0.2875 -0.2311
H 1.5102 1.2969 -2.3990
H 1.9851 -0.9852 -1.4599
P 0.0793 -1.2585 -0.0295
C -0.0222 0.0106 -2.9963
C -1.2728 0.3190 3.3868
H -2.0564 0.9649 3.0001
H -1.6479 -0.3042 4.1895
C -0.6217 -0.5810 -3.8582
C 1.3501 -0.2707 -0.9344

Structure: C#CCC[P@H]C(=O)OC